Computed proton affinities (isolated molecules, 298.15 K, machine-learned potential, ±2 kJ/mol):

COC(=O)CO[N+](=O)[O-]:

ion formed                 atom  proton affinity (kJ/mol)
COC(=[OH+])CO[N+](=O)[O-]  O     791
C[OH+]C(=O)CO[N+](=O)[O-]  O     716

CC(=O)NCC(C#N)c1ccc(C)cc1:

ion formed                     atom  proton affinity (kJ/mol)
CC(=[OH+])NCC(C#N)c1ccc(C)cc1  O     892
CC(=O)NCC(C#[NH+])c1ccc(C)cc1  N     821